# Bond dissociation enthalpies (calculated, gas phase, 298.15 K, from a machine-learned potential, ±0.018 eV)

## CC[SiH2]P(C)C

bond,radicals formed,bond dissociation enthalpy (eV)
P-Si,CC[SiH2] + C[P]C,3.057
C-P,CC[SiH2][P]C + [CH3],3.126
C-Si,[CH2]C + CP(C)[SiH2],3.558
C-C,[CH3] + [CH2][SiH2]P(C)C,3.726
Si-H,CC[SiH]P(C)C + [H],3.877
C-H,[CH2]P(C)[SiH2]CC + [H],4.146
C-H,C[CH][SiH2]P(C)C + [H],4.165
C-H,[CH2]C[SiH2]P(C)C + [H],4.290

## CC1=CCCS1(=O)=O

bond,radicals formed,bond dissociation enthalpy (eV)
C-H,CC1=C[CH]CS1(=O)=O + [H],3.705
C-H,[CH2]C1=CCCS1(=O)=O + [H],3.912
C-H,CC1=CC[CH]S1(=O)=O + [H],4.300
C-C,[CH3] + O=S1(=O)[C]=CCC1,4.786
C-H,CC1=[C]CCS1(=O)=O + [H],4.845

## C=NCN

bond,radicals formed,bond dissociation enthalpy (eV)
C-N,C=[N] + [CH2]N,2.984
C-N,[CH2]N=C + [NH2],3.303
C-H,C=N[CH]N + [H],3.325
C-H,[CH]=NCN + [H],4.199
N-H,C=NC[NH] + [H],4.392